Vibrations (computed, isolated molecules, harmonic):

**O[C@@H](C1CCCCC1)[C@@H]1CCc2cccnc21, C15H21NO**

Harmonic vibrations (cm^-1): 35, 44, 69, 81, 126, 158, 185, 221, 237, 262, 292, 346, 368, 417, 428, 432, 443, 454, 503, 541, 552, 573, 614, 661, 701, 752, 783, 799, 802, 811, 861, 864, 886, 892, 911, 925, 940, 959, 973, 993, 1001, 1019, 1055, 1058, 1067, 1069, 1088, 1102, 1117, 1121, 1145, 1173, 1176, 1187, 1208, 1225, 1247, 1259, 1264, 1279, 1291, 1293, 1302, 1316, 1326, 1332, 1346, 1348, 1357, 1372, 1379, 1387, 1387, 1390, 1413, 1458, 1470, 1488, 1489, 1491, 1494, 1498, 1498, 1506, 1512, 1626, 1641, 2937, 3004, 3010, 3012, 3022, 3028, 3030, 3040, 3062, 3068, 3070, 3073, 3077, 3082, 3086, 3095, 3124, 3180, 3185, 3210, 3690
Zero-point energy: 9.190 eV
Entropy at 298.15 K (vibrations below 60 cm^-1 counted as 60): 504.7 J/(mol K)
Rotational constants (GHz): 1.215, 0.241, 0.224

**O[C@@H](C1CCCCCC1)N1CC[C@@H]2CSCN[C@H]2C1, C15H28N2OS**

Harmonic vibrations (cm^-1): 31, 42, 58, 89, 100, 148, 164, 167, 190, 220, 238, 269, 280, 288, 295, 303, 323, 332, 352, 383, 387, 422, 446, 468, 476, 501, 513, 535, 553, 598, 685, 718, 757, 774, 787, 798, 823, 836, 855, 868, 870, 887, 929, 939, 963, 972, 974, 982, 1016, 1029, 1034, 1046, 1047, 1062, 1090, 1100, 1108, 1116, 1137, 1140, 1150, 1158, 1162, 1178, 1190, 1204, 1225, 1232, 1237, 1253, 1258, 1260, 1265, 1284, 1307, 1310, 1316, 1318, 1334, 1336, 1342, 1359, 1361, 1366, 1379, 1383, 1389, 1393, 1396, 1401, 1402, 1408, 1410, 1427, 1449, 1468, 1480, 1484, 1485, 1489, 1491, 1492, 1494, 1500, 1504, 1513, 1515, 2919, 2930, 2961, 2970, 2999, 3012, 3014, 3018, 3022, 3023, 3024, 3026, 3032, 3034, 3043, 3045, 3059, 3064, 3066, 3071, 3078, 3080, 3098, 3101, 3103, 3110, 3491, 3838
Zero-point energy: 11.624 eV
Entropy at 298.15 K (vibrations below 60 cm^-1 counted as 60): 567.6 J/(mol K)
Rotational constants (GHz): 0.821, 0.139, 0.137

**O[C@@H](C1CCCCCC1)N1CC[C@H]2CSCN[C@H]2C1, C15H28N2OS**

Harmonic vibrations (cm^-1): 35, 47, 65, 91, 107, 138, 154, 184, 206, 232, 241, 284, 296, 309, 319, 323, 340, 350, 374, 397, 446, 455, 481, 509, 518, 539, 600, 620, 636, 682, 694, 733, 750, 758, 789, 805, 826, 843, 846, 854, 868, 872, 917, 930, 959, 970, 975, 978, 997, 1013, 1028, 1034, 1044, 1050, 1068, 1079, 1085, 1094, 1114, 1128, 1148, 1164, 1167, 1183, 1196, 1223, 1231, 1234, 1245, 1251, 1255, 1270, 1282, 1295, 1296, 1312, 1321, 1329, 1339, 1356, 1362, 1365, 1371, 1377, 1383, 1384, 1394, 1396, 1397, 1401, 1403, 1405, 1418, 1424, 1464, 1467, 1481, 1483, 1486, 1488, 1488, 1492, 1492, 1499, 1503, 1509, 1515, 2928, 2972, 2988, 2990, 2992, 3000, 3016, 3018, 3020, 3023, 3026, 3032, 3034, 3034, 3043, 3052, 3054, 3065, 3070, 3084, 3086, 3094, 3099, 3107, 3112, 3123, 3470, 3556
Zero-point energy: 11.661 eV
Entropy at 298.15 K (vibrations below 60 cm^-1 counted as 60): 554.6 J/(mol K)
Rotational constants (GHz): 0.843, 0.177, 0.168

**O[C@@H]([C@@H]1CCCCCSC1)[C@@H]1CC[C@@H]2COC[C@@H]21, C15H26O2S**

Harmonic vibrations (cm^-1): 23, 35, 44, 76, 114, 144, 162, 172, 191, 205, 217, 234, 254, 266, 272, 308, 332, 369, 393, 408, 450, 463, 491, 513, 546, 588, 642, 678, 723, 763, 768, 785, 800, 809, 827, 850, 856, 873, 904, 923, 935, 953, 958, 975, 989, 996, 998, 1003, 1040, 1056, 1069, 1083, 1092, 1103, 1112, 1124, 1131, 1139, 1153, 1161, 1184, 1203, 1218, 1221, 1238, 1243, 1255, 1258, 1265, 1286, 1293, 1300, 1307, 1310, 1314, 1325, 1332, 1335, 1351, 1357, 1364, 1367, 1371, 1376, 1381, 1395, 1398, 1399, 1420, 1444, 1460, 1466, 1486, 1489, 1493, 1499, 1504, 1513, 1516, 1531, 2976, 2986, 2996, 3004, 3015, 3027, 3029, 3036, 3036, 3039, 3044, 3045, 3060, 3065, 3071, 3079, 3084, 3087, 3090, 3091, 3097, 3100, 3101, 3106, 3153, 3836
Zero-point energy: 10.803 eV
Entropy at 298.15 K (vibrations below 60 cm^-1 counted as 60): 555.3 J/(mol K)
Rotational constants (GHz): 0.751, 0.203, 0.189

**O[C@@H]([C@@H]1CCCCCSC1)[C@@H]1CC[C@H]2COC[C@@H]21, C15H26O2S**

Harmonic vibrations (cm^-1): 29, 44, 67, 86, 133, 136, 157, 181, 210, 217, 219, 256, 261, 270, 287, 296, 317, 364, 370, 415, 424, 446, 476, 524, 546, 576, 612, 650, 667, 715, 744, 764, 785, 824, 833, 855, 877, 885, 900, 920, 931, 953, 966, 972, 978, 999, 1012, 1022, 1047, 1055, 1064, 1085, 1110, 1114, 1124, 1142, 1152, 1155, 1163, 1171, 1187, 1196, 1206, 1217, 1227, 1230, 1249, 1265, 1271, 1278, 1299, 1311, 1313, 1318, 1326, 1331, 1333, 1339, 1356, 1365, 1370, 1375, 1382, 1392, 1399, 1405, 1408, 1418, 1427, 1438, 1462, 1469, 1488, 1491, 1494, 1508, 1509, 1513, 1528, 1535, 2956, 2989, 3010, 3011, 3027, 3030, 3034, 3034, 3038, 3039, 3050, 3051, 3052, 3056, 3057, 3073, 3076, 3080, 3082, 3093, 3095, 3097, 3100, 3107, 3112, 3842
Zero-point energy: 10.810 eV
Entropy at 298.15 K (vibrations below 60 cm^-1 counted as 60): 552.3 J/(mol K)
Rotational constants (GHz): 0.768, 0.202, 0.187

**O[C@@H]([C@@H]1C[C@H]2CC[C@@H](S)C[C@@]23CCCC[C@@H]13)[C@@H]1CCCCO1, C19H32O2S**

Harmonic vibrations (cm^-1): 24, 32, 56, 78, 96, 114, 123, 141, 163, 176, 185, 195, 223, 226, 244, 263, 271, 279, 294, 340, 354, 377, 401, 412, 440, 448, 457, 463, 486, 498, 534, 544, 574, 607, 615, 654, 682, 733, 791, 799, 809, 822, 839, 867, 868, 878, 887, 899, 902, 919, 929, 931, 944, 956, 978, 986, 996, 1008, 1027, 1040, 1041, 1060, 1069, 1077, 1092, 1104, 1112, 1120, 1129, 1131, 1142, 1148, 1159, 1168, 1173, 1189, 1200, 1206, 1218, 1229, 1230, 1249, 1258, 1264, 1279, 1283, 1293, 1299, 1301, 1304, 1324, 1326, 1331, 1338, 1344, 1353, 1360, 1364, 1368, 1371, 1377, 1379, 1382, 1386, 1390, 1392, 1396, 1402, 1409, 1410, 1417, 1451, 1483, 1486, 1488, 1489, 1495, 1497, 1500, 1502, 1506, 1509, 1512, 1520, 2698, 2970, 2996, 3008, 3009, 3013, 3019, 3022, 3027, 3028, 3032, 3032, 3038, 3041, 3042, 3047, 3052, 3055, 3060, 3061, 3070, 3072, 3076, 3077, 3078, 3081, 3086, 3097, 3101, 3102, 3106, 3798
Zero-point energy: 13.307 eV
Entropy at 298.15 K (vibrations below 60 cm^-1 counted as 60): 617.4 J/(mol K)
Rotational constants (GHz): 0.548, 0.127, 0.118